**Calculated vibrations (isolated molecules, harmonic)**

**CC(=O)Oc1ccc2cc(C)oc2c1, C11H10O3**

Frequencies (harmonic, cm-1): 22, 53, 78, 88, 129, 149, 224, 231, 290, 302, 364, 382, 442, 478, 491, 566, 595, 616, 626, 678, 697, 754, 783, 804, 830, 848, 868, 918, 949, 958, 989, 1019, 1028, 1068, 1071, 1134, 1156, 1169, 1217, 1252, 1282, 1305, 1326, 1379, 1408, 1423, 1470, 1480, 1483, 1487, 1499, 1524, 1639, 1659, 1670, 1822, 3048, 3067, 3115, 3142, 3149, 3184, 3197, 3216, 3226, 3260
Zero-point energy: 116.9 kcal/mol
Entropy at 298.15 K (vibrations below 60 cm^-1 counted as 60): 465.8 J/(mol K)
Rotational constants (GHz): 2.262, 0.336, 0.310

**CC(=O)Oc1ccc2cc(CO)oc2c1, C11H10O4**

Frequencies (harmonic, cm-1): 22, 50, 64, 74, 89, 104, 179, 228, 255, 295, 301, 340, 382, 406, 450, 482, 506, 573, 595, 622, 652, 695, 734, 756, 784, 816, 832, 852, 867, 915, 942, 959, 988, 991, 1028, 1059, 1071, 1135, 1156, 1161, 1200, 1223, 1250, 1282, 1309, 1334, 1372, 1379, 1409, 1420, 1472, 1480, 1487, 1502, 1524, 1637, 1657, 1670, 1824, 3028, 3068, 3130, 3142, 3184, 3198, 3218, 3226, 3261, 3836
Zero-point energy: 120.3 kcal/mol
Entropy at 298.15 K (vibrations below 60 cm^-1 counted as 60): 491.2 J/(mol K)
Rotational constants (GHz): 1.795, 0.269, 0.250

**CC(=O)Oc1ccc2cc(N)oc2c1, C10H9NO3**

Frequencies (harmonic, cm-1): 16, 54, 69, 86, 144, 212, 218, 259, 304, 310, 380, 399, 441, 482, 508, 573, 598, 612, 626, 682, 684, 713, 744, 762, 794, 830, 857, 865, 923, 951, 961, 997, 1029, 1070, 1102, 1127, 1155, 1193, 1228, 1253, 1291, 1307, 1381, 1409, 1417, 1475, 1481, 1488, 1520, 1629, 1644, 1672, 1691, 1822, 3067, 3142, 3183, 3196, 3212, 3229, 3264, 3566, 3674
Zero-point energy: 110.0 kcal/mol
Entropy at 298.15 K (vibrations below 60 cm^-1 counted as 60): 462.4 J/(mol K)
Rotational constants (GHz): 1.977, 0.357, 0.318

**CC(=O)c1cc2ccc(C(F)(F)F)cc2o1, C11H7F3O2**

Frequencies (harmonic, cm-1): 13, 54, 69, 103, 124, 134, 182, 249, 257, 269, 331, 376, 397, 428, 442, 526, 538, 548, 584, 590, 653, 661, 674, 679, 766, 770, 828, 834, 865, 900, 922, 953, 975, 986, 1046, 1069, 1088, 1150, 1179, 1200, 1209, 1233, 1261, 1313, 1338, 1364, 1389, 1401, 1462, 1471, 1480, 1538, 1605, 1634, 1673, 1752, 3052, 3124, 3173, 3199, 3213, 3232, 3271
Zero-point energy: 99.8 kcal/mol
Entropy at 298.15 K (vibrations below 60 cm^-1 counted as 60): 484.7 J/(mol K)
Rotational constants (GHz): 1.553, 0.238, 0.215

**CC(=O)c1cc2ccc(C3CC3)cc2o1, C13H12O2**

Frequencies (harmonic, cm-1): 44, 60, 90, 110, 127, 145, 185, 265, 271, 280, 333, 401, 415, 454, 491, 538, 578, 600, 647, 660, 662, 727, 763, 796, 822, 828, 831, 862, 869, 902, 930, 932, 969, 976, 985, 1045, 1051, 1057, 1076, 1086, 1132, 1144, 1171, 1203, 1206, 1232, 1249, 1304, 1313, 1336, 1374, 1399, 1409, 1465, 1471, 1477, 1480, 1511, 1540, 1602, 1629, 1671, 1746, 3052, 3123, 3146, 3149, 3170, 3171, 3180, 3200, 3201, 3232, 3245, 3269
Zero-point energy: 135.9 kcal/mol
Entropy at 298.15 K (vibrations below 60 cm^-1 counted as 60): 472.2 J/(mol K)
Rotational constants (GHz): 2.142, 0.274, 0.248